Geometry, calculated (gas phase, Å, at the energy minimum)

26
C11H10N2O3
C -3.006 -3.971 -0.255
H -0.799 2.929 -0.772
C 1.167 3.588 -0.252
H 0.238 -1.439 0.417
C -0.644 -0.989 -0.025
H 0.990 4.631 -0.463
O 3.191 5.345 0.129
O -4.014 -3.502 -0.753
C 0.179 2.629 -0.419
C -0.667 0.322 -0.329
C 1.692 0.907 0.317
H -2.672 -1.426 -0.695
H -3.709 -5.872 -0.056
O 4.554 3.791 0.777
H 3.676 1.577 0.831
H -2.096 -5.657 0.536
H -1.579 0.726 -0.757
C -1.791 -3.165 0.025
H 1.912 -0.128 0.532
C -1.776 -1.854 -0.260
C 2.410 3.180 0.201
C 2.691 1.850 0.487
N -2.906 -5.286 0.081
N 3.465 4.182 0.382
C 0.419 1.280 -0.136
H -0.924 -3.650 0.459

Structure: NC(=O)/C=C/C=C/c1ccc([N+](=O)[O-])cc1

26
C11H10N2O3
C -2.836 1.516 -1.405
H 0.109 3.129 -1.196
H -2.081 3.269 -2.367
H 0.541 -1.234 -0.349
C -2.625 0.484 -0.505
C 0.911 1.295 0.564
O 3.430 -1.455 2.451
C 3.051 -2.375 1.746
H 4.406 -3.729 2.429
O -4.302 2.548 -2.852
C -0.655 2.387 -1.008
N 3.612 -3.615 1.826
C -1.400 0.406 0.141
H -3.414 -0.226 -0.313
C -1.870 2.477 -1.667
H 3.383 -4.342 1.178
H 1.317 2.256 0.856
N -4.129 1.606 -2.092
H 2.566 0.319 1.395
O -4.954 0.733 -1.864
H -1.235 -0.369 0.876
H 1.637 -3.204 0.287
C 1.952 -2.278 0.753
C 1.649 0.200 0.839
C 1.329 -1.142 0.389
C -0.391 1.343 -0.112

Structure: NC(=O)/C=C\C=C/c1ccc([N+](=O)[O-])cc1

26
C11H10N2O3
C 3.549 0.979 -0.841
C 1.473 -0.175 -0.609
C 2.788 -0.165 -1.041
H -4.614 -3.919 0.275
O -2.535 -2.642 -0.146
C -3.673 -0.813 0.910
C -3.535 -2.197 0.392
H -4.638 -0.543 1.321
C 3.035 2.108 -0.225
C -1.350 -0.035 0.417
H -1.089 -0.993 -0.005
O 5.592 2.011 -1.105
H 3.661 2.975 -0.089
O 5.371 -0.015 -1.841
H -0.793 1.920 0.926
H 3.229 -1.021 -1.526
C 1.715 2.081 0.201
C -2.700 0.118 0.912
H -5.453 -2.623 1.056
H -2.944 1.090 1.329
C 0.915 0.948 0.019
H 0.877 -1.062 -0.764
N -4.651 -2.958 0.560
N 4.942 0.993 -1.297
C -0.469 0.982 0.486
H 1.295 2.953 0.684

Structure: NC(=O)/C=C\C=C\c1ccc([N+](=O)[O-])cc1

21
C9H9NOS
H 3.619 -3.099 0.365
H 3.296 -4.084 -1.013
S -2.069 3.100 -0.602
H -2.437 2.262 2.871
H 0.248 -0.835 -2.110
C -1.489 1.512 -0.255
C 1.985 -2.550 -0.781
H -2.936 4.321 1.319
O 1.361 -2.771 -1.804
C -1.651 1.227 1.081
N 2.999 -3.369 -0.374
H 2.299 -1.402 1.060
H -1.448 0.814 -2.299
C 1.721 -1.421 0.143
H -1.408 0.265 1.505
C -0.972 0.683 -1.335
H 0.754 0.327 0.705
C -2.502 3.380 1.027
C -2.226 2.297 1.813
C 0.837 -0.428 -0.068
C 0.019 -0.229 -1.247

Structure: NC(=O)/C=C\C=C/c1cccs1

23
C10H10N2O
C 0.000 -2.392 -1.056
H -1.729 3.298 -0.525
H 0.025 -3.356 -0.563
C -0.989 2.987 0.201
C 0.643 3.592 1.661
H 0.091 -0.325 -0.908
C -0.179 -2.343 -2.530
O -0.277 -1.303 -3.154
H 0.570 -0.275 2.912
H 1.224 4.390 2.105
C 0.855 2.277 2.048
C 0.334 -0.135 1.863
C 0.308 -1.231 1.080
H 0.479 -2.189 1.556
N -0.250 -3.563 -3.132
H 1.601 2.046 2.796
N -0.260 3.962 0.749
H -0.037 -4.404 -2.633
H -1.498 0.912 0.051
C 0.109 1.257 1.454
C 0.120 -1.255 -0.355
C -0.850 1.641 0.515
H -0.288 -3.589 -4.134

Structure: NC(=O)/C=C/C=C\c1ccncc1